**Bond dissociation enthalpies (computed, gas phase, 298.15 K, from a machine-learned potential, ±0.02 eV)**

**N#Cc1nc(-c2ccccc2)cs1**

bond: radicals formed, bond dissociation enthalpy (eV)
C-H: N#Cc1nc(-c2[c]cccc2)cs1 + [H], 4.856
C-H: N#Cc1nc(-c2c[c]ccc2)cs1 + [H], 4.897
C-H: N#Cc1nc(-c2cc[c]cc2)cs1 + [H], 4.906
C-H: N#Cc1nc(-c2ccccc2)[c]s1 + [H], 5.125
C-C: N#Cc1n[c]cs1 + [c]1ccccc1, 5.300
C-C: [C]#N + [c]1nc(-c2ccccc2)cs1, 5.542

**OB(O)C1COCN1**

C-H: OB(O)[C]1COCN1 + [H], 3.724
N-H: OB(O)C1COC[N]1 + [H], 3.982
C-H: OB(O)C1CO[CH]N1 + [H], 4.084
C-H: OB(O)C1[CH]OCN1 + [H], 4.100
C-B: O[B]O + [CH]1COCN1, 4.314
O-H: [O]B(O)C1COCN1 + [H], 4.857
B-O: [OH] + O[B]C1COCN1, 6.646